**Conformers, computed (gas phase, atoms numbered as in the SMILES, hydrogens last, ±0.1 kcal/mol)**

**COC[C@@H](C)[C@@H]1[C@@H](CC(=O)[C@@H]2CCCNC2)SC[C@H]1C(C)C**

conformer: shape | relative energy (kcal/mol)
1: C1-O2-C3-C4 179°; O2-C3-C4-C5 -53°; C3-C4-C6-C7 -60°; C6-C7-C8-C9 -174°; C7-C8-C9-O10 10°; C9 on C11 equatorial | 0.00
2: C1-O2-C3-C4 -180°; O2-C3-C4-C5 61°; C3-C4-C6-C7 -74°; C6-C7-C8-C9 -69°; C7-C8-C9-O10 -10°; C9 on C11 equatorial | 0.68
3: C1-O2-C3-C4 -178°; O2-C3-C4-C5 -51°; C3-C4-C6-C7 78°; C6-C7-C8-C9 -173°; C7-C8-C9-O10 15°; C9 on C11 equatorial | 0.80
4: C1-O2-C3-C4 -179°; O2-C3-C4-C5 62°; C3-C4-C6-C7 -61°; C6-C7-C8-C9 -173°; C7-C8-C9-O10 70°; C9 on C11 axial | 0.85
5: C1-O2-C3-C4 -179°; O2-C3-C4-C5 64°; C3-C4-C6-C7 -168°; C6-C7-C8-C9 -70°; C7-C8-C9-O10 -14°; C9 on C11 equatorial | 1.34

**COC[C@@H](C)[C@@H]1[C@H](CC(=O)[C@@H]2CCCNC2)SC[C@@H]1C(C)C**

1: C1-O2-C3-C4 -74°; O2-C3-C4-C5 -168°; C3-C4-C6-C7 -66°; C6-C7-C8-C9 70°; C7-C8-C9-O10 26°; C9 on C11 equatorial | 0.00
2: C1-O2-C3-C4 180°; O2-C3-C4-C5 61°; C3-C4-C6-C7 -178°; C6-C7-C8-C9 175°; C7-C8-C9-O10 -61°; C9 on C11 equatorial | 0.82
3: C1-O2-C3-C4 81°; O2-C3-C4-C5 61°; C3-C4-C6-C7 75°; C6-C7-C8-C9 169°; C7-C8-C9-O10 -60°; C9 on C11 axial | 1.91
4: C1-O2-C3-C4 -72°; O2-C3-C4-C5 -168°; C3-C4-C6-C7 -74°; C6-C7-C8-C9 70°; C7-C8-C9-O10 29°; C9 on C11 equatorial | 2.83
5: C1-O2-C3-C4 179°; O2-C3-C4-C5 160°; C3-C4-C6-C7 178°; C6-C7-C8-C9 101°; C7-C8-C9-O10 26°; C9 on C11 equatorial | 3.52

**COC[C@@H](C)[C@@H]1C[C@@H]2C[C@H]2[C@@H](NNCn2cnnn2)[C@H](NCN)N1**

1: C1-O2-C3-C4 178°; O2-C3-C4-C5 -60°; C3-C4-C6-C7 -75°; C10-C11-N12-N13 177°; C11-N12-N13-C14 103°; hydrogen bond N13-H···N21 2.09 Å | 0.00
2: C1-O2-C3-C4 171°; O2-C3-C4-C5 153°; C3-C4-C6-C7 162°; C10-C11-N12-N13 -173°; C11-N12-N13-C14 -153° | 2.26
3: C1-O2-C3-C4 -179°; O2-C3-C4-C5 178°; C3-C4-C6-C7 -61°; C10-C11-N12-N13 -87°; C11-N12-N13-C14 -160° | 3.22
4: C1-O2-C3-C4 -179°; O2-C3-C4-C5 -180°; C3-C4-C6-C7 -60°; C10-C11-N12-N13 -75°; C11-N12-N13-C14 -163° | 4.04

**COC[C@@H](C)[C@@H]1C[C@H]2C[C@@H]2[C@@H](NNCn2cnnn2)[C@H](NCN)N1**

1: C1-O2-C3-C4 178°; O2-C3-C4-C5 -56°; C3-C4-C6-C7 -62°; C10-C11-N12-N13 -167°; C11-N12-N13-C14 -146°; hydrogen bond N13-H···N21 2.02 Å | 0.00
2: C1-O2-C3-C4 -174°; O2-C3-C4-C5 -47°; C3-C4-C6-C7 79°; C10-C11-N12-N13 60°; C11-N12-N13-C14 -149°; hydrogen bond N24-H···O2 2.09 Å | 2.69
3: C1-O2-C3-C4 -177°; O2-C3-C4-C5 166°; C3-C4-C6-C7 -171°; C10-C11-N12-N13 -53°; C11-N12-N13-C14 -162°; hydrogen bond N24-H···O2 1.99 Å | 3.54
4: C1-O2-C3-C4 -175°; O2-C3-C4-C5 159°; C3-C4-C6-C7 -177°; C10-C11-N12-N13 180°; C11-N12-N13-C14 64°; hydrogen bond N24-H···O2 2.03 Å | 4.78
5: C1-O2-C3-C4 -179°; O2-C3-C4-C5 -65°; C3-C4-C6-C7 -178°; C10-C11-N12-N13 -178°; C11-N12-N13-C14 76° | 5.53